Dissociation curves of c1cc[nH+]cc1 and c1cnc[nH]1, H···N, computed (isolated molecules, molecules kept rigid in the shapes that they have in contact, zero with the same shapes far apart, machine-learned potential, ±0.004 eV):

distance (Å)	interaction energy (eV)
1.19	-0.735
1.39	-1.274
1.59	-1.389
1.79	-1.326
1.99	-1.196
2.29	-0.983
2.59	-0.797
3.09	-0.572
3.59	-0.428
4.59	-0.267
5.59	-0.185
7.59	-0.107